**Conformers, calculated (isolated molecules, atoms numbered as in the SMILES, hydrogens last, ±0.4 kJ/mol)**

CO[C@@H]1C[C@@H](C(=O)O)C(=O)O1

conformer	shape	energy above the lowest (kJ/mol)
1	C1-O2-C3-C4 -178°; C4-C5-C6-O7 -26°; C5-C6-O8-H19 -12°; hydrogen bond O8-H···O10 1.85 Å	0.00
2	C1-O2-C3-C4 -179°; C4-C5-C6-O7 27°; C5-C6-O8-H19 -176°	4.28
3	C1-O2-C3-C4 -179°; C4-C5-C6-O7 -127°; C5-C6-O8-H19 178°	8.20
4	C1-O2-C3-C4 -88°; C4-C5-C6-O7 -29°; C5-C6-O8-H19 -12°; hydrogen bond O8-H···O10 1.85 Å	15.38

CO[C@@H]1C[C@H](C(=O)O)C(=O)O1

conformer	shape	energy above the lowest (kJ/mol)
1	C1-O2-C3-C4 -174°; C4-C5-C6-O7 28°; C5-C6-O8-H19 12°; hydrogen bond O8-H···O10 1.83 Å	0.00
2	C1-O2-C3-C4 178°; C4-C5-C6-O7 51°; C5-C6-O8-H19 -179°	5.96
3	C1-O2-C3-C4 -176°; C4-C5-C6-O7 126°; C5-C6-O8-H19 -178°	8.69
4	C1-O2-C3-C4 178°; C4-C5-C6-O7 134°; C5-C6-O8-H19 1°; hydrogen bond O8-H···O2 1.79 Å	8.82
5	C1-O2-C3-C4 56°; C4-C5-C6-O7 27°; C5-C6-O8-H19 12°; hydrogen bond O8-H···O10 1.83 Å	9.88

CO[C@@H]1C[C@H](C(C)(C)C)C(=O)O1

conformer	shape	energy above the lowest (kJ/mol)
1	C1-O2-C3-C4 -176°; C4-C5-C6-C7 170°	0.00
2	C1-O2-C3-C4 -178°; C4-C5-C6-C7 -63°	0.23
3	C1-O2-C3-C4 58°; C4-C5-C6-C7 171°	10.29
4	C1-O2-C3-C4 -83°; C4-C5-C6-C7 177°	16.38
5	C1-O2-C3-C4 -76°; C4-C5-C6-C7 170°	17.19